Bond lengths and angles, computed (isolated molecules, atoms numbered as in the SMILES, hydrogens last):

**O=C(O)c1nc2ccccc2[nH]1**

bond     length (Å)
O1=C2    1.202
C2-O3    1.333
C2-C4    1.479
C4:N5    1.309
N5:C6    1.384
C6:C7    1.398
C7:C8    1.382
C8:C9    1.409
C9:C10   1.383
C10:C11  1.394
C11:N12  1.376
N12:C4   1.357
C11:C6   1.408

angle       value (degrees)
O1-C2-O3    123.9
O1-C2-C4    122.7
O3-C2-C4    113.5
C2-C4-N5    123.9
C2-C4-N12   122.0
N5-C4-N12   114.1
C4-N5-C6    104.3
N5-C6-C7    129.7
N5-C6-C11   110.0
C7-C6-C11   120.3
C6-C7-C8    117.6
C7-C8-C9    121.5
C8-C9-C10   121.8
C9-C10-C11  116.4

**CN(c1nonc1F)[C@@H]1NC[C@@H]1CCCc1ccccn1**

bond     length (Å)
C1-N2    1.455
N2-C3    1.359
C3:N4    1.313
N4:O5    1.390
O5:N6    1.360
N6:C7    1.288
C7-F8    1.319
N2-C9    1.453
C9-N10   1.459
N10-C11  1.482
C11-C12  1.543
C12-C13  1.518
C13-C14  1.529
C14-C15  1.530
C15-C16  1.504
C16:C17  1.394
C17:C18  1.388
C18:C19  1.388
C19:C20  1.390
C20:N21  1.334
C7:C3    1.433
C12-C9   1.559
N21:C16  1.340

angle      value (degrees)
C1-N2-C3   115.7
C1-N2-C9   121.1
C3-N2-C9   119.2
N2-C3-N4   122.9
N2-C3-C7   130.6
N4-C3-C7   106.4
C3-N4-O5   106.0
N4-O5-N6   111.4
O5-N6-C7   105.0
N6-C7-F8   121.0
N6-C7-C3   111.3
F8-C7-C3   127.8
N2-C9-N10  113.6
N2-C9-C12  123.3

**COC(=O)c1cccc(/C=C/CC2CC2)c1**

bond     length (Å)
C1-O2    1.431
O2-C3    1.343
C3=O4    1.207
C3-C5    1.487
C5:C6    1.396
C6:C7    1.387
C7:C8    1.390
C8:C9    1.398
C9-C10   1.468
C10=C11  1.337
C11-C12  1.496
C12-C13  1.510
C13-C14  1.500
C14-C15  1.506
C9:C16   1.397
C16:C5   1.390
C15-C13  1.502

angle       value (degrees)
C1-O2-C3    114.3
O2-C3-O4    123.1
O2-C3-C5    112.4
O4-C3-C5    124.5
C3-C5-C6    121.9
C3-C5-C16   117.5
C6-C5-C16   120.6
C5-C6-C7    119.1
C6-C7-C8    120.2
C7-C8-C9    121.3
C8-C9-C10   119.1
C8-C9-C16   118.1
C10-C9-C16  122.8
C9-C10-C11  126.3